**Reaction enthalpies from bond strengths, computed (gas phase, 298.15 K, bond dissociation enthalpies in kJ/mol, machine-learned potential, ±2 kJ/mol)**

C#CCC(=O)N(C)CCl + [H][H] -> C#CCC(=O)NC + CCl: ΔH -60 kJ/mol
  broken: N-C in C#CCC(=O)N(C)CCl 378, H-H in [H][H] 435
  formed: N-H in C#CCC(=O)NC 458, C-H in CCl 415

C=Cc1cccc(C(=O)CN(C)C)c1 + ClCl -> Cl + C=Cc1cc(C(=O)CN(C)C)ccc1Cl: ΔH -121 kJ/mol
  broken: H-C in C=Cc1cccc(C(=O)CN(C)C)c1 470, Cl-Cl in ClCl 242
  formed: H-Cl in Cl 431, C-Cl in C=Cc1cc(C(=O)CN(C)C)ccc1Cl 402

C#CC(N)C(=O)OCO + S -> NC(S)C(=O)OCO + C#C: ΔH 16 kJ/mol
  broken: C-C in C#CC(N)C(=O)OCO 421, S-H in S 380
  formed: C-S in NC(S)C(=O)OCO 228, C-H in C#C 557